Bonds broken and formed (calculated, gas phase, 298.15 K, bond dissociation enthalpies in kcal/mol, machine-learned potential, ±0.5 kcal/mol)

NC(F)C(=O)OCC=O + O (water) -> O=CCOC(=O)O + NCF
Broken: C-C in NC(F)C(=O)OCC=O 91.1, O-H in O (water) 118.6
Formed: C-O in O=CCOC(=O)O 113.0, C-H in NCF 99.6
ΔH = 209.7 - 212.6 = -2.9 kcal/mol

NC(N)C(=O)OCCO + Cl (hydrogen chloride) -> NC(N)C(=O)OCC(O)Cl + [H][H] (hydrogen)
Broken: C-H in NC(N)C(=O)OCCO 91.2, Cl-H in Cl (hydrogen chloride) 103.0
Formed: C-Cl in NC(N)C(=O)OCC(O)Cl 80.2, H-H in [H][H] (hydrogen) 104.1
ΔH = 194.2 - 184.3 = 9.9 kcal/mol

NC(N)C(=O)OCF + BrBr (bromine) -> NBr + NC(Br)C(=O)OCF
Broken: N-C in NC(N)C(=O)OCF 68.3, Br-Br in BrBr (bromine) 46.0
Formed: N-Br in NBr 52.1, C-Br in NC(Br)C(=O)OCF 51.8
ΔH = 114.3 - 103.9 = 10.4 kcal/mol

NC(S)C(=O)OCO + C (methane) -> CSC(N)C(=O)OCO + [H][H] (hydrogen)
Broken: S-H in NC(S)C(=O)OCO 88.1, C-H in C (methane) 104.7
Formed: S-C in CSC(N)C(=O)OCO 75.4, H-H in [H][H] (hydrogen) 104.1
ΔH = 192.8 - 179.5 = 13.3 kcal/mol